Conformers (computed, gas phase, atoms numbered as in the SMILES, hydrogens last, ±0.4 kJ/mol):

S[C@@H]1SCCC[C@H]1/C=N\c1ncc[nH]1:

conformer,shape,relative energy (kJ/mol)
1,H15-S1-C2-S3 -175°; C6-C7-C8-N9 -153°; C8-N9-C10-N11 -10°; S1 on C2 axial; C8 on C7 axial,0.00
2,H15-S1-C2-S3 -52°; C6-C7-C8-N9 -153°; C8-N9-C10-N11 -11°; S1 on C2 axial; C8 on C7 axial,3.56
3,H15-S1-C2-S3 65°; C6-C7-C8-N9 -83°; C8-N9-C10-N11 9°; S1 on C2 axial; C8 on C7 axial,8.84
4,H15-S1-C2-S3 61°; C6-C7-C8-N9 83°; C8-N9-C10-N11 -33°; S1 on C2 equatorial; C8 on C7 equatorial,11.64

S/C=C(/CSc1ncn[nH]1)C1CCCC1:

conformer,shape,relative energy (kJ/mol)
1,H16-S1-C2-C3 -165°; C2-C3-C4-S5 110°; C3-C4-S5-C6 -69°; C4-S5-C6-N7 -40°; C2-C3-C11-C12 158°,0.00
2,H16-S1-C2-C3 173°; C2-C3-C4-S5 99°; C3-C4-S5-C6 -79°; C4-S5-C6-N7 -25°; C2-C3-C11-C12 98°,0.58
3,H16-S1-C2-C3 179°; C2-C3-C4-S5 109°; C3-C4-S5-C6 -66°; C4-S5-C6-N7 -47°; C2-C3-C11-C12 65°,2.12
4,H16-S1-C2-C3 175°; C2-C3-C4-S5 110°; C3-C4-S5-C6 -65°; C4-S5-C6-N7 -46°; C2-C3-C11-C12 56°,2.28
5,H16-S1-C2-C3 -166°; C2-C3-C4-S5 99°; C3-C4-S5-C6 97°; C4-S5-C6-N7 34°; C2-C3-C11-C12 138°,4.99

S/C=C(\CSc1ncn[nH]1)C1CCCC1:

conformer,shape,relative energy (kJ/mol)
1,H16-S1-C2-C3 152°; C2-C3-C4-S5 -127°; C3-C4-S5-C6 64°; C4-S5-C6-N7 -166°; C2-C3-C11-C12 -125°,0.00
2,H16-S1-C2-C3 -7°; C2-C3-C4-S5 89°; C3-C4-S5-C6 -129°; C4-S5-C6-N7 25°; C2-C3-C11-C12 114°,4.13
3,H16-S1-C2-C3 159°; C2-C3-C4-S5 92°; C3-C4-S5-C6 91°; C4-S5-C6-N7 20°; C2-C3-C11-C12 1°,4.56
4,H16-S1-C2-C3 -40°; C2-C3-C4-S5 124°; C3-C4-S5-C6 -70°; C4-S5-C6-N7 -26°; C2-C3-C11-C12 145°,5.98
5,H16-S1-C2-C3 155°; C2-C3-C4-S5 80°; C3-C4-S5-C6 176°; C4-S5-C6-N7 -8°; C2-C3-C11-C12 -126°,6.28

SC[C@@H](Nc1nc(Cl)c(Cl)o1)Oc1ncno1:

conformer,shape,relative energy (kJ/mol)
1,H18-S1-C2-C3 -66°; S1-C2-C3-N4 -52°; C2-C3-N4-C5 -169°; C3-N4-C5-N6 16°; C2-C3-O12-C13 85°,0.00
2,H18-S1-C2-C3 -65°; S1-C2-C3-N4 -53°; C2-C3-N4-C5 -175°; C3-N4-C5-N6 -158°; C2-C3-O12-C13 81°,4.50
3,H18-S1-C2-C3 94°; S1-C2-C3-N4 -52°; C2-C3-N4-C5 -168°; C3-N4-C5-N6 18°; C2-C3-O12-C13 83°,6.52
4,H18-S1-C2-C3 -64°; S1-C2-C3-N4 62°; C2-C3-N4-C5 66°; C3-N4-C5-N6 138°; C2-C3-O12-C13 168°,10.59
5,H18-S1-C2-C3 74°; S1-C2-C3-N4 70°; C2-C3-N4-C5 -165°; C3-N4-C5-N6 14°; C2-C3-O12-C13 84°,11.61